Bonds broken and formed (calculated, gas phase, 298.15 K, bond dissociation enthalpies in kJ/mol, machine-learned potential, ±2 kJ/mol)

N#CCCC(=S)OCF + [H][H] (hydrogen) → N#CCCC(O)=S + CF (fluoromethane)
Broken: O-C in N#CCCC(=S)OCF 282.2, H-H in [H][H] (hydrogen) 435.4
Formed: O-H in N#CCCC(O)=S 351.0, C-H in CF (fluoromethane) 422.7
ΔH = 717.6 - 773.7 = -56.1 kJ/mol